Isomers, computed (gas phase, 298.15 K, machine-learned potential, ±0.2 kcal/mol)

C5H13NO3:

isomer: ΔH relative to the lowest isomer listed (kcal/mol)
NCC[C@H](O)[C@H](O)CO: 0.2
NCC[C@H](O)[C@@H](O)CO: 0.0

C4H9NO4S2:

C[S@](=O)C[C@H](N=O)S(C)(=O)=O: 0.3
C[S@](=O)C[C@@H](N=O)S(C)(=O)=O: 0.0

C8H17OP:

CP(C)[C@@H]1CC[C@H](O)CC1: 0.6
CP(C)[C@@H]1CC[C@@H](O)CC1: 0.0